Electron affinities of radicals (computed, gas phase, 298.15 K, from a machine-learned potential, ±1.9 kJ/mol)

radical: anion, electron affinity (kJ/mol)
[C]#CCC(C)(C)CN: [C-]#CCC(C)(C)CN, 298
C#CCC(C)(C)C[NH]: C#CCC(C)(C)C[NH-], 99
[NH]Cc1noc(C=Nc2cncc3ccccc23)n1: [NH-]Cc1noc(C=Nc2cncc3ccccc23)n1, 160